## Acidities, computed (gas phase, 298.15 K, ±0.02 eV)

### COC(=O)CC(=O)COC(C)=O

ion formed	atom	deprotonation enthalpy (eV)
COC(=O)[CH-]C(=O)COC(C)=O	C	14.593
COC(=O)CC(=O)[CH-]OC(C)=O	C	15.467
[CH2-]C(=O)OCC(=O)CC(=O)OC	C	15.587

### COC(=O)CC(=O)COP(=O)(O)O

ion formed	atom	deprotonation enthalpy (eV)
COC(=O)CC(=O)COP(=O)([O-])O	O	13.970

### COC(=O)CC(=O)COS(C)(=O)=O

ion formed	atom	deprotonation enthalpy (eV)
COC(=O)[CH-]C(=O)COS(C)(=O)=O	C	14.263
COC(=O)CC(=O)[CH-]OS(C)(=O)=O	C	14.912
[CH2-]S(=O)(=O)OCC(=O)CC(=O)OC	C	15.291